**Bond lengths and angles (calculated, gas phase, atoms numbered as in the SMILES, hydrogens last)**

**COC(=O)[C@H](O)Cc1ccccc1**

| bond | length (Å) |
| --- | --- |
| C1-O2 | 1.435 |
| O2-C3 | 1.332 |
| C3=O4 | 1.206 |
| C3-C5 | 1.514 |
| C5-O6 | 1.403 |
| C5-C7 | 1.535 |
| C7-C8 | 1.503 |
| C8:C9 | 1.395 |
| C9:C10 | 1.391 |
| C10:C11 | 1.390 |
| C11:C12 | 1.391 |
| C12:C13 | 1.390 |
| C13:C8 | 1.396 |
| C1-H14 | 1.083 |
| C1-H15 | 1.087 |
| C1-H16 | 1.086 |
| C5-H17 | 1.093 |
| O6-H18 | 0.966 |
| C7-H19 | 1.090 |
| C7-H20 | 1.090 |
| C9-H21 | 1.083 |
| C10-H22 | 1.081 |
| C11-H23 | 1.081 |
| C12-H24 | 1.081 |
| C13-H25 | 1.081 |

| angle | value (degrees) |
| --- | --- |
| C1-O2-C3 | 114.4 |
| O2-C3-O4 | 124.5 |
| O2-C3-C5 | 112.5 |
| O4-C3-C5 | 123.0 |
| C3-C5-O6 | 109.0 |
| C3-C5-C7 | 110.9 |
| O6-C5-C7 | 111.2 |
| C5-C7-C8 | 112.7 |
| C7-C8-C9 | 120.5 |
| C7-C8-C13 | 120.8 |
| C9-C8-C13 | 118.7 |
| C8-C9-C10 | 120.8 |
| C9-C10-C11 | 120.0 |
| C10-C11-C12 | 119.6 |

**COC(=O)C(O)O**

| bond | length (Å) |
| --- | --- |
| C1-O2 | 1.436 |
| O2-C3 | 1.326 |
| C3=O4 | 1.205 |
| C3-C5 | 1.525 |
| C5-O6 | 1.384 |
| C5-O7 | 1.406 |
| C1-H8 | 1.083 |
| C1-H9 | 1.086 |
| C1-H10 | 1.086 |
| C5-H11 | 1.090 |
| O6-H12 | 0.966 |
| O7-H13 | 0.960 |

| angle | value (degrees) |
| --- | --- |
| C1-O2-C3 | 114.5 |
| O2-C3-O4 | 125.4 |
| O2-C3-C5 | 112.4 |
| O4-C3-C5 | 122.2 |
| C3-C5-O6 | 109.8 |
| C3-C5-O7 | 104.4 |
| O6-C5-O7 | 113.1 |

**COC(=O)[C@H](O)OC**

| bond | length (Å) |
| --- | --- |
| C1-O2 | 1.435 |
| O2-C3 | 1.326 |
| C3=O4 | 1.205 |
| C3-C5 | 1.524 |
| C5-O6 | 1.386 |
| C5-O7 | 1.397 |
| O7-C8 | 1.419 |
| C1-H9 | 1.086 |
| C1-H10 | 1.083 |
| C1-H11 | 1.086 |
| C5-H12 | 1.093 |
| O6-H13 | 0.966 |
| C8-H14 | 1.085 |
| C8-H15 | 1.093 |
| C8-H16 | 1.089 |

| angle | value (degrees) |
| --- | --- |
| C1-O2-C3 | 114.5 |
| O2-C3-O4 | 125.3 |
| O2-C3-C5 | 112.4 |
| O4-C3-C5 | 122.3 |
| C3-C5-O6 | 109.6 |
| C3-C5-O7 | 104.6 |
| O6-C5-O7 | 113.6 |
| C5-O7-C8 | 112.1 |